## Geometry and vibrations (computed, gas phase, Å, at the energy minimum)

### OCC[C@H]1[C@@H](Sc2cnn[nH]2)CC[C@@H]1Cl, C9H14ClN3OS

29
C9H14ClN3OS
C -0.8982 1.7606 -1.0748
C 2.5599 -1.5212 1.9902
S 1.4590 -0.2510 -0.3324
H 2.1895 -2.5267 1.9115
C -1.3509 -2.0557 -1.7733
H -0.5073 -0.9917 0.8248
H -2.1955 0.2061 -0.4014
H 3.1792 1.4862 1.4099
H 0.4202 1.2578 1.9647
H -0.1567 -0.4774 -2.5609
C 2.3506 -0.4547 1.1468
H -1.3129 1.0358 1.8081
Cl -2.3017 2.5791 -1.8245
C -0.3879 1.1599 1.2422
C -1.1256 -0.5878 -2.0667
O -2.5936 -2.1783 -1.0907
N 3.6688 0.1316 2.8496
H -1.8870 -0.2389 -2.7662
C -0.5070 2.3616 0.2872
H -2.7801 -3.1092 -0.9638
H -1.3667 -2.6184 -2.7096
H -0.0928 1.8713 -1.7970
H 0.4368 2.8963 0.1959
N 3.0610 0.5414 1.7336
C -0.2409 -0.0577 0.3342
H -0.5345 -2.4456 -1.1575
C -1.1896 0.2809 -0.8217
N 3.3593 -1.1268 3.0146
H -1.2554 3.0725 0.6272

Vibrational wavenumbers, cm⁻¹: 20, 37, 42, 54, 74, 110, 114, 154, 180, 238, 271, 277, 284, 316, 348, 376, 461, 498, 540, 572, 603, 628, 686, 698, 727, 761, 834, 857, 862, 923, 930, 964, 976, 980, 1026, 1044, 1061, 1085, 1086, 1101, 1119, 1130, 1157, 1164, 1189, 1198, 1224, 1234, 1264, 1268, 1276, 1284, 1309, 1316, 1334, 1343, 1348, 1361, 1371, 1414, 1423, 1456, 1486, 1490, 1507, 1535, 1550, 3010, 3035, 3051, 3054, 3058, 3075, 3090, 3099, 3100, 3110, 3132, 3281, 3650, 3861
Zero-point energy: 617 kJ/mol
Entropy at 298.15 K (vibrations below 60 cm^-1 counted as 60): 525.7 J/(mol K)
Rotational constants (GHz): 0.782, 0.282, 0.229

### OCC[C@@H]1[C@@H]2CC[C@@H]2C[C@@H](Oc2nnno2)C[C@@H]1O, C12H19N3O4

38
C12H19N3O4
H -1.0529 -1.7278 -1.7024
H 3.6096 -1.2914 -1.2963
H 2.0492 -3.2506 -1.1300
N 0.1571 5.7392 -0.0943
C 2.9767 -1.3081 -0.4112
H -1.5847 1.8179 0.4486
O -2.4482 0.1593 -1.2438
C -0.5829 -1.2748 -0.8239
C 0.4345 3.6197 0.2177
H -0.6446 -1.7334 1.3182
N -0.4923 5.3713 0.9041
H -0.5273 -3.1086 0.2457
C -0.9577 0.9241 0.4965
H -0.4968 0.7126 -1.5969
H 1.2094 -0.4884 1.5669
C -2.5021 -2.4156 0.4993
H 2.4156 0.7663 1.3536
H -1.3774 0.3123 1.2951
O 0.8186 4.5691 -0.6140
H 2.1158 0.6303 -1.1259
H -2.7324 1.0646 -1.3916
C -1.0711 0.1790 -0.8322
C 0.9347 -1.2786 -1.0807
C 1.8666 -2.3735 -0.5129
H -2.6464 -3.2024 1.2385
C 1.5235 0.3230 0.9054
H -2.8859 -2.7872 -0.4573
H 1.0852 -1.2354 -2.1617
O 0.8966 2.4241 -0.0077
H 1.5551 -2.7009 0.4770
C -1.0095 -2.1361 0.3705
C 0.4303 1.3730 0.9107
H -3.2920 -0.6870 0.2189
H 3.6070 -1.3257 0.4768
N -0.3665 4.0316 1.1631
C 1.8895 -0.2087 -0.4704
H 0.3626 1.8321 1.8960
O -3.2673 -1.3154 0.9506

Vibrational wavenumbers, cm⁻¹: 37, 53, 56, 86, 94, 132, 142, 165, 187, 224, 237, 264, 282, 298, 318, 339, 354, 362, 390, 404, 464, 485, 520, 538, 613, 635, 657, 674, 692, 716, 773, 777, 786, 812, 840, 868, 887, 899, 920, 948, 958, 966, 988, 1002, 1006, 1027, 1043, 1046, 1059, 1072, 1085, 1114, 1132, 1141, 1148, 1171, 1174, 1206, 1218, 1234, 1237, 1261, 1266, 1271, 1283, 1294, 1302, 1330, 1333, 1356, 1370, 1376, 1380, 1396, 1408, 1411, 1419, 1421, 1434, 1444, 1448, 1463, 1480, 1482, 1490, 1506, 1509, 1510, 1623, 3004, 3012, 3019, 3032, 3036, 3044, 3046, 3062, 3071, 3076, 3080, 3090, 3092, 3094, 3106, 3116, 3133, 3730, 3827
Zero-point energy: 843 kJ/mol
Entropy at 298.15 K (vibrations below 60 cm^-1 counted as 60): 548.5 J/(mol K)
Rotational constants (GHz): 0.576, 0.248, 0.194

### OCC[C@@H]1[C@@H]2CC[C@H]2C[C@@H](Oc2nnno2)C[C@@H]1O, C12H19N3O4

38
C12H19N3O4
O -1.9784 -1.5704 -4.7362
N -0.4843 -0.2739 -5.5990
C 0.0737 -2.4916 2.0665
H -0.1547 2.2273 -0.4928
C -0.4875 -0.4847 1.5847
C 1.2753 3.0133 1.8292
O -1.3820 -1.5291 -2.5892
O 2.0195 3.1579 0.6164
H 1.8860 1.5753 -0.4519
H 0.7288 1.4253 3.1133
H -1.5678 -2.2853 -0.2346
H 0.5148 -0.9365 -1.9892
H -1.5667 -0.6499 1.5072
C 0.9720 1.5447 2.0561
N -0.2268 -0.3248 -4.2546
C -0.9630 0.3726 -1.1562
H -0.6717 -1.1545 3.7490
C -0.5196 -2.0751 -0.4679
H 2.1862 4.0875 0.4570
H 0.3468 3.5895 1.7721
H -0.8734 -3.0321 2.0846
H -1.9381 0.2992 -0.6697
C -0.0140 -1.1822 2.8824
H 1.2278 -1.3812 0.5939
C 0.0148 1.1682 -0.2797
H 0.8851 -3.1803 2.2894
N -1.4693 -0.9617 -5.9351
C -0.4759 -1.0167 -1.5495
H -0.0824 -2.9967 -0.8574
H 1.8850 0.9725 1.8774
C -0.1893 0.9752 1.2380
H 1.8667 3.3973 2.6628
H -1.0967 0.9283 -2.0844
H 0.9810 -0.8521 3.1762
C 0.1836 -1.6280 0.7926
C -1.1581 -1.1216 -3.8031
H -1.0759 1.5670 1.4964
O 1.3285 0.8272 -0.6949

Vibrational wavenumbers, cm⁻¹: 40, 47, 53, 73, 86, 135, 148, 156, 201, 217, 237, 247, 258, 265, 284, 313, 322, 345, 396, 411, 456, 471, 512, 566, 597, 609, 624, 675, 703, 724, 746, 777, 788, 813, 850, 878, 888, 918, 927, 947, 954, 970, 980, 1005, 1014, 1043, 1046, 1060, 1072, 1088, 1099, 1122, 1134, 1144, 1169, 1171, 1182, 1186, 1221, 1228, 1256, 1260, 1264, 1272, 1277, 1289, 1305, 1310, 1327, 1338, 1350, 1366, 1378, 1393, 1398, 1410, 1412, 1419, 1427, 1441, 1447, 1457, 1481, 1485, 1490, 1502, 1512, 1528, 1625, 2989, 3012, 3018, 3022, 3024, 3040, 3048, 3055, 3063, 3067, 3068, 3081, 3090, 3098, 3116, 3130, 3131, 3757, 3864
Zero-point energy: 841 kJ/mol
Entropy at 298.15 K (vibrations below 60 cm^-1 counted as 60): 555.2 J/(mol K)
Rotational constants (GHz): 0.639, 0.215, 0.171

### OCC[C@@H]1[C@@H](O)CCCCN1CS[C@@H]1NCCO1, C12H24N2O3S

42
C12H24N2O3S
H -3.0367 0.1276 2.8624
H 2.0279 -2.0654 2.6986
S -1.9428 -1.5332 0.3982
H 1.0873 -2.8194 -1.3938
H -0.2599 1.1896 -2.3128
H -1.6967 1.4441 1.4914
H 2.1528 0.3330 -2.6874
H 0.4933 -0.2013 2.0210
N 0.4047 -0.9283 -1.0315
C 0.5978 1.4188 -1.6784
C 1.3535 -2.5373 0.7185
C 1.3356 -2.0003 -0.7152
N -2.8947 0.9513 -0.1715
C -3.6231 0.6062 2.0786
O 1.8759 1.9561 0.8199
H 2.0854 0.3457 2.5327
H 3.1422 -1.5983 1.4312
H -3.0435 2.5453 1.1970
H -4.4627 1.1342 2.5242
C 1.7522 0.5858 0.4620
H 3.6919 2.0357 -2.3429
H -3.9244 -0.7710 -0.7831
O 2.8796 2.0945 -1.8391
C 1.5537 -0.2009 1.7537
H 0.3298 -2.7125 1.0558
C -3.3433 -0.3978 0.0567
C -2.7387 1.5024 1.1850
C -0.9579 -1.3196 -1.1702
C 2.0810 -1.6292 1.6995
H -1.0082 -2.2652 -1.7052
H 2.6830 0.2631 -0.0159
H 2.2979 2.3897 0.0701
H -0.3134 0.6728 0.0857
H 2.3436 -1.6763 -0.9864
H 1.6674 1.8340 -3.4974
H -3.6427 1.4439 -0.6451
C 0.5736 0.4296 -0.5065
C 1.8496 1.3713 -2.5255
H 0.4550 2.4378 -1.3150
H 1.8482 -3.5121 0.7033
H -1.5103 -0.5590 -1.7222
O -4.1641 -0.3851 1.1997

Vibrational wavenumbers, cm⁻¹: 31, 36, 40, 59, 75, 100, 110, 137, 153, 168, 184, 196, 227, 246, 256, 287, 324, 333, 346, 382, 390, 416, 450, 467, 492, 510, 539, 582, 623, 648, 698, 726, 779, 789, 827, 828, 834, 850, 872, 898, 921, 940, 951, 962, 968, 980, 992, 998, 1036, 1062, 1079, 1082, 1098, 1113, 1118, 1121, 1141, 1145, 1148, 1176, 1208, 1235, 1237, 1250, 1252, 1255, 1277, 1290, 1301, 1308, 1318, 1320, 1332, 1346, 1357, 1368, 1375, 1384, 1388, 1390, 1394, 1408, 1409, 1429, 1443, 1453, 1454, 1466, 1477, 1484, 1490, 1496, 1501, 1511, 1530, 1532, 3008, 3012, 3018, 3023, 3028, 3033, 3044, 3050, 3053, 3060, 3065, 3067, 3068, 3081, 3081, 3092, 3096, 3106, 3112, 3122, 3138, 3509, 3776, 3864
Zero-point energy: 976 kJ/mol
Entropy at 298.15 K (vibrations below 60 cm^-1 counted as 60): 585.0 J/(mol K)
Rotational constants (GHz): 0.531, 0.269, 0.239

### OCC[C@@H]1[C@H](O)CCCCN1CS[C@@H]1NCCO1, C12H24N2O3S

42
C12H24N2O3S
C 1.6885 1.6885 -1.1452
H -1.3128 -0.9032 -4.9146
H -0.0729 2.1057 -0.0146
H 2.9449 -1.3851 -0.1750
H -1.1405 -1.8311 1.2009
C -0.5713 0.4416 -1.2305
H -1.3594 -2.0658 -2.3669
N -0.2798 -0.4465 -0.0951
C 2.1685 -0.7677 -0.6298
C -1.4575 -1.1174 0.4407
C -0.0866 -0.8435 3.8849
H 1.3564 0.7705 3.4940
H 0.5981 -0.5943 -2.7553
H -2.4406 -0.7612 -2.8521
C 2.3647 0.6869 -0.2114
N -0.5228 1.0460 2.5739
H -1.1343 3.0132 -1.7434
O -1.4489 -0.8972 3.4626
H 0.5816 -2.1935 -0.9679
H 2.0256 0.8389 0.8172
O -1.2798 -1.6577 -4.3234
O -0.2477 2.7328 -1.9796
H -1.6286 0.7086 -1.1285
H 0.5218 -1.4954 3.2506
C -1.4387 -1.1810 -2.9970
H -2.0358 -1.6645 -0.3124
C 0.1798 1.7650 -1.0235
C 0.3000 0.6207 3.7040
S -2.6460 -0.0102 1.2289
H 2.0710 2.6910 -0.9508
H -0.4511 0.6837 -3.3348
H 3.4352 0.8967 -0.2159
H -2.4532 0.8929 3.3803
H 1.9472 1.4527 -2.1814
H 0.9261 -1.8789 0.7222
C 0.8210 -1.3946 -0.2510
H 2.3301 -0.8343 -1.7065
H -0.0298 -1.1910 4.9146
C -0.3874 -0.1488 -2.6288
C -1.7555 0.3187 2.7673
H 0.0305 1.2003 4.5874
H -0.1099 0.7084 1.7060

Vibrational wavenumbers, cm⁻¹: 32, 44, 61, 76, 80, 96, 116, 118, 127, 178, 187, 228, 236, 268, 275, 284, 291, 305, 311, 315, 357, 376, 403, 413, 446, 504, 530, 576, 644, 651, 686, 755, 760, 793, 805, 830, 858, 879, 894, 921, 941, 951, 957, 966, 971, 1004, 1022, 1026, 1046, 1064, 1069, 1083, 1096, 1108, 1123, 1132, 1142, 1156, 1162, 1182, 1195, 1227, 1236, 1239, 1254, 1272, 1278, 1292, 1306, 1316, 1316, 1327, 1333, 1351, 1355, 1368, 1371, 1376, 1379, 1384, 1395, 1397, 1407, 1431, 1433, 1460, 1483, 1489, 1494, 1500, 1503, 1509, 1520, 1524, 1526, 1533, 2957, 2998, 3002, 3012, 3014, 3024, 3028, 3035, 3041, 3042, 3044, 3047, 3057, 3077, 3083, 3088, 3092, 3095, 3102, 3118, 3128, 3417, 3837, 3838
Zero-point energy: 974 kJ/mol
Entropy at 298.15 K (vibrations below 60 cm^-1 counted as 60): 588.2 J/(mol K)
Rotational constants (GHz): 0.527, 0.267, 0.234

### OCC[C@@H]1[C@@H](OC(F)(F)F)CC[C@@H]1SCc1nccnn1, C12H16F3N3O2S

37
C12H16F3N3O2S
H 0.4352 -2.4694 -0.7460
H -0.4926 1.5497 -1.0623
O 1.9412 -1.4842 -3.2689
H -1.2959 -1.5314 -2.3482
C 0.3301 2.5043 0.6513
S 1.8617 0.9526 -1.0690
H -0.3149 -0.0807 -2.4689
C 0.1123 3.2060 3.1427
C -0.2746 -1.1522 -2.2605
F -3.1328 -1.2738 1.7516
C 0.4350 2.0298 -0.7628
H 1.8229 4.4735 2.7311
C 0.5683 -1.8389 -3.3213
H 0.6186 2.8858 -1.4108
H 2.3469 -1.2133 -0.6466
H 2.1185 -1.2641 1.6608
H 0.5373 -2.9188 -3.1768
N -0.7701 2.3459 2.6582
C 0.2057 -1.4005 -0.8404
H 0.0001 -2.2742 1.8124
N 1.2397 3.3982 1.0758
C -0.8308 -1.1190 0.2371
H 0.0027 3.4679 4.1850
C 1.3328 -0.6559 1.2165
F -3.9013 -2.7719 0.4034
F -3.5771 -0.7554 -0.2818
O -1.8659 -2.1192 0.1261
H -0.5517 -0.6867 2.3554
H 1.9940 -0.5268 -3.1877
C 1.4634 -0.6606 -0.3310
H 1.4596 0.3501 1.6086
H 0.1541 -1.6247 -4.3109
C 1.1191 3.7498 2.3408
C -3.0883 -1.7321 0.4961
H -1.2800 -0.1329 0.1205
C -0.0604 -1.2189 1.5447
N -0.6629 1.9923 1.3760

Vibrational wavenumbers, cm⁻¹: 22, 28, 39, 49, 58, 68, 77, 99, 130, 134, 164, 173, 191, 217, 229, 256, 308, 357, 361, 372, 376, 404, 432, 468, 488, 498, 520, 544, 605, 624, 632, 652, 670, 690, 696, 739, 810, 827, 854, 859, 879, 891, 898, 910, 938, 963, 980, 1006, 1019, 1034, 1052, 1064, 1074, 1103, 1108, 1115, 1132, 1144, 1159, 1171, 1188, 1205, 1218, 1228, 1254, 1261, 1266, 1294, 1306, 1314, 1320, 1322, 1327, 1334, 1347, 1363, 1388, 1400, 1414, 1439, 1441, 1449, 1464, 1476, 1494, 1513, 1524, 1577, 1596, 3000, 3016, 3039, 3062, 3075, 3076, 3078, 3091, 3093, 3098, 3119, 3135, 3145, 3180, 3210, 3782
Zero-point energy: 755 kJ/mol
Entropy at 298.15 K (vibrations below 60 cm^-1 counted as 60): 615.0 J/(mol K)
Rotational constants (GHz): 0.324, 0.246, 0.161